## Conformers (calculated, isolated molecules, atoms numbered as in the SMILES, hydrogens last, from a machine-learned potential, ±0.1 kcal/mol)

### C#CC[C@@H]1C[C@@H]1/C=C\c1ccc(OC)cc1

conformer  shape                                                                          ΔE (kcal/mol)
1          C2-C3-C4-C5 152°; C5-C6-C7-C8 169°; C7-C8-C9-C10 -143°; C11-C12-O13-C14 -180°  0.00
2          C2-C3-C4-C5 154°; C5-C6-C7-C8 171°; C7-C8-C9-C10 36°; C11-C12-O13-C14 180°     0.02
3          C2-C3-C4-C5 -88°; C5-C6-C7-C8 170°; C7-C8-C9-C10 35°; C11-C12-O13-C14 -1°      0.58
4          C2-C3-C4-C5 -86°; C5-C6-C7-C8 170°; C7-C8-C9-C10 -148°; C11-C12-O13-C14 0°     0.58
5          C2-C3-C4-C5 12°; C5-C6-C7-C8 175°; C7-C8-C9-C10 32°; C11-C12-O13-C14 180°      1.30

### C#CC[C@@H]1C[C@H]1/C=C/c1ccc(OC)cc1

conformer  shape                                                                       ΔE (kcal/mol)
1          C2-C3-C4-C5 -83°; C5-C6-C7-C8 -146°; C7-C8-C9-C10 11°; C11-C12-O13-C14 -1°  0.00
2          C2-C3-C4-C5 35°; C5-C6-C7-C8 93°; C7-C8-C9-C10 10°; C11-C12-O13-C14 -180°   0.72
3          C2-C3-C4-C5 156°; C5-C6-C7-C8 98°; C7-C8-C9-C10 -175°; C11-C12-O13-C14 0°   0.85
4          C2-C3-C4-C5 155°; C5-C6-C7-C8 98°; C7-C8-C9-C10 8°; C11-C12-O13-C14 -1°     1.05
5          C2-C3-C4-C5 35°; C5-C6-C7-C8 51°; C7-C8-C9-C10 14°; C11-C12-O13-C14 -1°     1.29

### C#CC[C@@H]1C[C@H]1/C=C\c1ccc(OC)cc1

conformer  shape                                                                          ΔE (kcal/mol)
1          C2-C3-C4-C5 152°; C5-C6-C7-C8 -160°; C7-C8-C9-C10 142°; C11-C12-O13-C14 -180°  0.00
2          C2-C3-C4-C5 153°; C5-C6-C7-C8 -160°; C7-C8-C9-C10 142°; C11-C12-O13-C14 -1°    0.10
3          C2-C3-C4-C5 38°; C5-C6-C7-C8 -164°; C7-C8-C9-C10 148°; C11-C12-O13-C14 180°    0.39
4          C2-C3-C4-C5 40°; C5-C6-C7-C8 121°; C7-C8-C9-C10 35°; C11-C12-O13-C14 0°        0.96
5          C2-C3-C4-C5 40°; C5-C6-C7-C8 119°; C7-C8-C9-C10 35°; C11-C12-O13-C14 -179°     1.00

### C#CC/C=C/[C@@H]1C[C@H]1C(=O)OC

conformer  shape                                                                    ΔE (kcal/mol)
1          C2-C3-C4-C5 0°; C4-C5-C6-C7 -24°; C7-C8-C9-O10 30°; C8-C9-O11-C12 -180°  0.00
2          C2-C3-C4-C5 0°; C4-C5-C6-C7 95°; C7-C8-C9-O10 32°; C8-C9-O11-C12 -180°   0.29
3          C2-C3-C4-C5 122°; C4-C5-C6-C7 94°; C7-C8-C9-O10 33°; C8-C9-O11-C12 180°  0.70
4          C2-C3-C4-C5 1°; C4-C5-C6-C7 29°; C7-C8-C9-O10 31°; C8-C9-O11-C12 -180°   0.87
5          C2-C3-C4-C5 122°; C4-C5-C6-C7 34°; C7-C8-C9-O10 32°; C8-C9-O11-C12 180°  1.34

### C#CC/C=C\[C@@H]1C[C@@H]1C(=O)OC

conformer  shape                                                                       ΔE (kcal/mol)
1          C2-C3-C4-C5 117°; C4-C5-C6-C7 -150°; C7-C8-C9-O10 -19°; C8-C9-O11-C12 180°  0.00
2          C2-C3-C4-C5 127°; C4-C5-C6-C7 -152°; C7-C8-C9-O10 -17°; C8-C9-O11-C12 179°  0.01
3          C2-C3-C4-C5 -130°; C4-C5-C6-C7 148°; C7-C8-C9-O10 -11°; C8-C9-O11-C12 177°  0.52
4          C2-C3-C4-C5 116°; C4-C5-C6-C7 155°; C7-C8-C9-O10 175°; C8-C9-O11-C12 -174°  1.93

### C#CC/C=C\[C@@H]1C[C@H]1C(=O)OC

conformer  shape                                                                       ΔE (kcal/mol)
1          C2-C3-C4-C5 128°; C4-C5-C6-C7 -149°; C7-C8-C9-O10 31°; C8-C9-O11-C12 -179°  0.00
2          C2-C3-C4-C5 109°; C4-C5-C6-C7 -47°; C7-C8-C9-O10 33°; C8-C9-O11-C12 -180°   0.90
3          C2-C3-C4-C5 -122°; C4-C5-C6-C7 129°; C7-C8-C9-O10 30°; C8-C9-O11-C12 -180°  1.03
4          C2-C3-C4-C5 -124°; C4-C5-C6-C7 152°; C7-C8-C9-O10 32°; C8-C9-O11-C12 -179°  1.21
5          C2-C3-C4-C5 124°; C4-C5-C6-C7 146°; C7-C8-C9-O10 28°; C8-C9-O11-C12 -179°   1.43